**Reaction thermochemistry (computed, gas phase, 298.15 K, machine-learned potential, ±3 kJ/mol)**

| reaction | type | heat of reaction (kJ/mol) |
| --- | --- | --- |
| CC(=O)C1CC(=O)N(C)C1 + hydrogen ([H][H]) → CC(O)C1CC(=O)N(C)C1 | hydrogenation of the C=O bond | -63.9 |
| CC(=O)C1CC(=O)N(C)C1 + chlorine (ClCl) → CC(=O)C1(Cl)CC(=O)N(C)C1 + hydrogen chloride (Cl) | chlorination of a saturated carbon | -120.4 |
| CC(=O)C1CC(=O)N(C2CC2)C1 + methylamine (CN) → CN=C(C)C1CC(=O)N(C2CC2)C1 + water (O) | imine formation with methylamine | -6.3 |
| CC(=O)C1CC(=O)N(C2CC2)C1 + hydrogen cyanide (C#N) → CC(O)(C#N)C1CC(=O)N(C2CC2)C1 | addition of hydrogen cyanide to the carbonyl group | -48.4 |
| CC(=O)C1CC(=O)N(CN)C1 + methanol (CO) → COC(C)(O)C1CC(=O)N(CN)C1 | addition of methanol to the carbonyl group | -39.6 |
| CC(=O)C1CC(=O)N(CN)C1 + methane (C) → ethane (CC) + NCN1CC(C=O)CC1=O | exchange of groups with methane | 41.7 |